Calculated positions (Å), a relaxed molecule. Atoms in the order of the SMILES, hydrogens last

COP(OC)OCCF:

Angles: C1–O2–P3 117°, O2–P3–O4 96°, O2–P3–O6 98°, O4–P3–O6 103°, P3–O4–C5 116°, P3–O6–C7 122°, O6–C7–C8 109°, C7–C8–F9 110°

| atom | x (Å) | y (Å) | z (Å) |
| --- | --- | --- | --- |
| C1 | -2.712 | 0.986 | -1.089 |
| O2 | -1.908 | 0.261 | -0.161 |
| P3 | -0.759 | -0.697 | -0.785 |
| O4 | 0.255 | 0.502 | -1.221 |
| C5 | 1.458 | 0.102 | -1.882 |
| O6 | -0.130 | -1.223 | 0.599 |
| C7 | 0.231 | -0.325 | 1.649 |
| C8 | 1.508 | -0.803 | 2.271 |
| F9 | 2.561 | -0.630 | 1.383 |
| H10 | -3.595 | 1.319 | -0.554 |
| H11 | -3.016 | 0.350 | -1.923 |
| H12 | -2.165 | 1.845 | -1.471 |
| H13 | 1.823 | 0.962 | -2.435 |
| H14 | 1.266 | -0.718 | -2.576 |
| H15 | 2.201 | -0.209 | -1.150 |
| H16 | -0.561 | -0.318 | 2.399 |
| H17 | 0.359 | 0.686 | 1.261 |
| H18 | 1.732 | -0.226 | 3.168 |
| H19 | 1.451 | -1.863 | 2.513 |